Calculated isomers (gas phase, 298.15 K, ±0.3 kcal/mol):

**C10H19NO**

isomer	enthalpy above the lowest of these (kcal/mol)
CCO[C@H]1CN[C@H]2CCC[C@@H]2C1	0.0
CCO[C@H]1CN[C@H]2CCC[C@H]2C1	0.0
CCO[C@H]1CN[C@@H]2CCC[C@H]2C1	0.1
CCO[C@H]1CN[C@@H]2CCC[C@@H]2C1	0.3

**C10H19BN2O6**

isomer	enthalpy above the lowest of these (kcal/mol)
CCO[C@H](OB(O)O)N1C[C@@](C)(C#N)O[C@H]1OCC	0.0
CCO[C@H]1O[C@](C)(C#N)CN1[C@H](OCC)OB(O)O	0.8
CCO[C@H](OB(O)O)N1C[C@](C)(C#N)O[C@H]1OCC	1.3
CCO[C@H]1O[C@@](C)(C#N)CN1[C@H](OCC)OB(O)O	1.5

**C2H11NOSi2**

isomer	enthalpy above the lowest of these (kcal/mol)
NC[SiH2]OC[SiH3]	0.0
NCCO[SiH2][SiH3]	0.5

**C5H5F4NO**

isomer	enthalpy above the lowest of these (kcal/mol)
O=C1N[C@H](C(F)(F)F)[C@H]1CF	0.0
O=C1N[C@H](C(F)(F)F)[C@@H]1CF	2.9

**C6H7BrO2**

isomer	enthalpy above the lowest of these (kcal/mol)
C=C/C=C(\OC)C(=O)Br	0.0
C=C/C=C(/OC)C(=O)Br	1.4

**C14H17N3O3**

isomer	enthalpy above the lowest of these (kcal/mol)
O=C(O)c1nncnc1CC(=O)[C@@]12CCC[C@@H]1CCC2	0.0
O=C(O)c1nncnc1CC(=O)[C@@]12CCC[C@H]1CCC2	12.2

**C11H16F2N6O2S**

isomer	enthalpy above the lowest of these (kcal/mol)
C[C@H]1N[C@H](NN)[C@@H](OC(=O)c2nnncc2C(F)F)CCS1	0.0
C[C@H]1N[C@@H](NN)[C@@H](OC(=O)c2nnncc2C(F)F)CCS1	0.8
C[C@H]1N[C@H](NN)[C@H](OC(=O)c2nnncc2C(F)F)CCS1	1.0
C[C@H]1N[C@@H](NN)[C@H](OC(=O)c2nnncc2C(F)F)CCS1	2.2

**C11H5F3N6O4**

isomer	enthalpy above the lowest of these (kcal/mol)
N#Cc1nn(/C=N\O)c(C(=O)Oc2ccnnc2)c1OC(F)(F)F	0.0
N#Cc1nn(/C=N/O)c(C(=O)Oc2ccnnc2)c1OC(F)(F)F	0.7